## Computed geometry and vibrations (isolated molecules, Å, at the energy minimum)

### O=C(c1cccnn1)[C@@H]1CCCC[C@H](Sc2nnon2)C1, C13H15N5O2S

Harmonic vibrations (cm^-1): 21, 30, 43, 52, 58, 78, 103, 137, 155, 163, 203, 228, 249, 271, 276, 297, 341, 355, 368, 371, 422, 434, 456, 500, 532, 538, 635, 638, 687, 714, 732, 732, 742, 763, 779, 826, 836, 849, 892, 893, 920, 926, 972, 980, 1009, 1024, 1032, 1036, 1042, 1050, 1055, 1062, 1072, 1100, 1109, 1139, 1154, 1171, 1198, 1201, 1216, 1224, 1248, 1254, 1281, 1307, 1316, 1334, 1337, 1373, 1383, 1384, 1393, 1405, 1416, 1419, 1429, 1471, 1486, 1488, 1494, 1498, 1512, 1521, 1600, 1621, 1748, 3017, 3024, 3028, 3038, 3053, 3058, 3066, 3072, 3079, 3088, 3092, 3112, 3195, 3210, 3224
Zero-point energy: 736.7 kJ/mol
Entropy at 298.15 K (vibrations below 60 cm^-1 counted as 60): 586.0 J/(mol K)
Rotational constants (GHz): 0.383, 0.186, 0.141

36
O=C(c1cccnn1)[C@@H]1CCCC[C@H](Sc2nnon2)C1 C13H15N5O2S
H -2.932 2.846 1.617
C -2.124 -0.435 0.866
N 2.001 0.560 -1.970
H -2.224 -0.420 -0.221
O 2.127 -0.430 1.397
C 0.062 1.832 0.269
C 3.910 -0.206 -0.726
N -1.457 -2.850 -0.644
C 0.189 0.303 0.196
H 0.637 2.257 -0.554
H -0.283 -1.488 1.254
H -0.117 -0.010 -0.806
C 4.045 0.423 -2.999
H -3.857 0.815 0.919
O -1.259 -4.079 -1.215
C -0.640 -0.460 1.230
H -0.486 -0.059 2.234
C 2.556 0.117 -0.844
C -2.920 0.724 1.471
H 0.521 2.177 1.201
N -2.036 -5.008 -0.550
H -1.517 2.121 2.332
C -2.315 -3.082 0.308
N -2.668 -4.424 0.362
S -2.993 -1.941 1.413
H 4.586 0.574 -3.922
C -1.368 2.368 0.210
C 1.651 -0.045 0.349
H 4.293 -0.562 0.218
H -1.877 1.989 -0.681
H 5.738 -0.277 -1.863
C 4.683 -0.049 -1.852
H -1.305 3.450 0.087
N 2.749 0.720 -3.059
C -2.184 2.066 1.469
H -3.188 0.479 2.503

### Cc1ccc([C@@H]2N[C@H]2OC(F)(F)F)cc1, C10H10F3NO

Harmonic vibrations (cm^-1): 9, 27, 31, 53, 79, 96, 173, 206, 270, 323, 353, 397, 411, 418, 447, 497, 504, 561, 620, 644, 650, 690, 720, 757, 823, 842, 856, 872, 911, 963, 976, 988, 1009, 1029, 1040, 1057, 1066, 1128, 1138, 1156, 1193, 1202, 1230, 1242, 1252, 1262, 1302, 1316, 1320, 1341, 1370, 1419, 1436, 1473, 1497, 1500, 1560, 1620, 1667, 3040, 3107, 3129, 3160, 3168, 3171, 3178, 3185, 3187, 3519
Zero-point energy: 495.5 kJ/mol
Entropy at 298.15 K (vibrations below 60 cm^-1 counted as 60): 493.1 J/(mol K)
Rotational constants (GHz): 1.514, 0.272, 0.245

25
Cc1ccc([C@@H]2N[C@H]2OC(F)(F)F)cc1 C10H10F3NO
C -0.009 -2.010 0.706
C -1.912 -3.663 0.737
C -0.369 0.345 0.308
C 0.882 2.117 -1.062
H -1.908 -4.172 -0.228
C -1.735 0.099 0.214
H 1.008 1.405 -1.866
H 1.556 -0.544 0.639
H -2.937 -3.657 1.103
F 3.203 1.981 0.424
C 0.492 -0.724 0.559
C 0.175 1.724 0.169
H -3.298 -1.365 0.291
C -1.378 -2.265 0.606
C 3.127 2.594 -0.763
F 3.515 1.696 -1.678
H 0.495 2.216 1.079
C -2.232 -1.192 0.361
H -1.103 2.218 -1.380
N -0.410 2.677 -0.799
O 1.907 3.088 -1.013
H -1.307 -4.252 1.424
H -2.419 0.920 0.040
F 3.988 3.593 -0.769
H 0.671 -2.829 0.900